Computed bonds broken and formed (isolated molecules, 298.15 K, bond dissociation enthalpies in kcal/mol, machine-learned potential, ±0.5 kcal/mol):

CC(=O)Oc1nc(F)c[nH]1 + N → CC(=O)ON + Fc1c[nH]cn1: ΔH 39.1 kcal/mol
  broken: O-C in CC(=O)Oc1nc(F)c[nH]1 106.7, N-H in N 107.2
  formed: O-N in CC(=O)ON 57.0, C-H in Fc1c[nH]cn1 117.8